## Calculated reaction energies (gas phase, 298.15 K, machine-learned potential, ±0.8 kcal/mol)

reaction: type, ΔH (kcal/mol), ΔG (kcal/mol), log10 K
C#Cc1cc(C(C)(C)C)on1 + O[N+](=O)[O-] -> C#Cc1noc(C(C)(C)C)c1[N+](=O)[O-] + O: nitration of the aromatic ring with nitric acid, -20.4, -18.5, 13.6